Bond lengths and angles of C#CCC(CC#N)(OC)OC, calculated (isolated molecules, atoms numbered as in the SMILES, hydrogens last)

bond	length (Å)
C1#C2	1.205
C2-C3	1.458
C3-C4	1.532
C4-C5	1.534
C5-C6	1.459
C6#N7	1.156
C4-O8	1.400
O8-C9	1.420
C4-O10	1.400
O10-C11	1.420

angle	value (degrees)
C1-C2-C3	179.0
C2-C3-C4	112.9
C3-C4-C5	111.5
C3-C4-O8	103.6
C3-C4-O10	113.7
C5-C4-O8	113.2
C5-C4-O10	102.9
O8-C4-O10	112.1
C4-C5-C6	112.2
C5-C6-N7	179.2
C4-O8-C9	115.4
C4-O10-C11	115.1